**Reaction enthalpies from bond strengths (calculated, gas phase, 298.15 K, bond dissociation enthalpies in kcal/mol, from a machine-learned potential, ±0.5 kcal/mol)**

CSC1CNC1=O + Br → O=C1NCC1Br + CS; broken C-S in CSC1CNC1=O 73.7, Br-H in Br 87.2; formed C-Br in O=C1NCC1Br 68.4, S-H in CS 86.1; ΔH 160.9 - 154.5 = 6.4 kcal/mol

CCCC(O)CCC + ClCl → Cl + CCCC(O)CCCCl; broken H-C in CCCC(O)CCC 101.7, Cl-Cl in ClCl 57.8; formed H-Cl in Cl 103.0, C-Cl in CCCC(O)CCCCl 85.2; ΔH 159.5 - 188.2 = -28.7 kcal/mol

ClC1CC=CCC1 + CCl → C + ClC1C=CCCC1Cl; broken H-C in ClC1CC=CCC1 84.3, C-Cl in CCl 83.6; formed H-C in C 104.7, C-Cl in ClC1C=CCCC1Cl 68.9; ΔH 167.9 - 173.6 = -5.7 kcal/mol

O=C1CCCC1 + Cl → O=C1CCC(Cl)C1 + [H][H]; broken C-H in O=C1CCCC1 98.6, Cl-H in Cl 103.0; formed C-Cl in O=C1CCC(Cl)C1 84.1, H-H in [H][H] 104.1; ΔH 201.6 - 188.2 = 13.4 kcal/mol